**Conformers (computed, isolated molecules, atoms numbered as in the SMILES, hydrogens last, ±0.1 kcal/mol)**

C[C@@H]1CCOCN1

conformer  shape                relative energy (kcal/mol)
1          C1 on C2 equatorial  0.00
2          C1 on C2 axial       2.43
3          C1 on C2 equatorial  2.92

C[C@@H]1CCS[C@H](B(O)OCN)S1

conformer  shape                                                                                                                                        relative energy (kcal/mol)
1          S5-C6-B7-O8 -164°; C6-B7-O8-H22 3°; C6-B7-O9-C10 179°; B7-O9-C10-N11 73°; O9-C10-N11-H25 58°; C1 on C2 equatorial; B7 on C6 equatorial       0.00
2          S5-C6-B7-O8 39°; C6-B7-O8-H22 -5°; C6-B7-O9-C10 179°; B7-O9-C10-N11 -135°; O9-C10-N11-H25 -57°; C1 on C2 equatorial; B7 on C6 equatorial     0.99
3          S5-C6-B7-O8 113°; C6-B7-O8-H22 -179°; C6-B7-O9-C10 -180°; B7-O9-C10-N11 179°; O9-C10-N11-H25 -59°; C1 on C2 equatorial; B7 on C6 equatorial  4.92
4          S5-C6-B7-O8 146°; C6-B7-O8-H22 178°; C6-B7-O9-C10 -180°; B7-O9-C10-N11 -175°; O9-C10-N11-H25 -60°; C1 on C2 equatorial; B7 on C6 equatorial  4.95

C[C@@H]1CCS[C@@H](C(=O)NC(F)(F)C(=O)Nc2ccnnc2)C1

conformer  shape                                                                                                                                                                     relative energy (kcal/mol)
1          S5-C6-C7-O8 155°; C6-C7-N9-C10 169°; C7-N9-C10-F11 81°; N9-C10-C13-O14 -51°; C10-C13-N15-C16 -179°; C1 on C2 equatorial; C7 on C6 axial                                   0.00
2          S5-C6-C7-O8 160°; C6-C7-N9-C10 175°; C7-N9-C10-F11 -50°; N9-C10-C13-O14 111°; C10-C13-N15-C16 178°; C1 on C2 equatorial; C7 on C6 axial; hydrogen bond N15-H···O8 1.87 Å  1.16
3          S5-C6-C7-O8 158°; C6-C7-N9-C10 -172°; C7-N9-C10-F11 -78°; N9-C10-C13-O14 54°; C10-C13-N15-C16 178°; C1 on C2 equatorial; C7 on C6 axial                                   1.33
4          S5-C6-C7-O8 160°; C6-C7-N9-C10 175°; C7-N9-C10-F11 -50°; N9-C10-C13-O14 110°; C10-C13-N15-C16 178°; C1 on C2 equatorial; C7 on C6 axial; hydrogen bond N15-H···O8 1.87 Å  2.40
5          S5-C6-C7-O8 157°; C6-C7-N9-C10 176°; C7-N9-C10-F11 61°; N9-C10-C13-O14 25°; C10-C13-N15-C16 -177°; C1 on C2 equatorial; C7 on C6 axial                                    4.16

C[C@@H]1CCS[C@H](C(=O)NC(F)(F)C(=O)Nc2ccnnc2)C1

conformer  shape                                                                                                                                          relative energy (kcal/mol)
1          S5-C6-C7-O8 -136°; C6-C7-N9-C10 -175°; C7-N9-C10-F11 -78°; N9-C10-C13-O14 55°; C10-C13-N15-C16 178°; C1 on C2 equatorial; C7 on C6 equatorial  0.00
2          S5-C6-C7-O8 173°; C6-C7-N9-C10 -169°; C7-N9-C10-F11 164°; N9-C10-C13-O14 54°; C10-C13-N15-C16 178°                                             1.25
3          S5-C6-C7-O8 146°; C6-C7-N9-C10 -166°; C7-N9-C10-F11 70°; N9-C10-C13-O14 141°; C10-C13-N15-C16 -180°; C1 on C2 equatorial; C7 on C6 equatorial  1.52
4          S5-C6-C7-O8 174°; C6-C7-N9-C10 174°; C7-N9-C10-F11 79°; N9-C10-C13-O14 -54°; C10-C13-N15-C16 -178°                                             1.84
5          S5-C6-C7-O8 -24°; C6-C7-N9-C10 179°; C7-N9-C10-F11 -59°; N9-C10-C13-O14 -15°; C10-C13-N15-C16 177°; C1 on C2 equatorial; C7 on C6 equatorial   2.71